## Conformers (calculated, gas phase, atoms numbered as in the SMILES, hydrogens last, ±0.4 kJ/mol)

### COC(=O)c1cccc(C(=O)CBr)c1

conformer: shape | energy above the lowest (kJ/mol)
1: C1-O2-C3-O4 1°; O2-C3-C5-C6 -179°; C8-C9-C10-O11 3°; C9-C10-C12-Br13 74° | 0.0
2: C1-O2-C3-O4 0°; O2-C3-C5-C6 -2°; C8-C9-C10-O11 -4°; C9-C10-C12-Br13 -74° | 0.0
3: C1-O2-C3-O4 0°; O2-C3-C5-C6 178°; C8-C9-C10-O11 -180°; C9-C10-C12-Br13 -75° | 1.5
4: C1-O2-C3-O4 0°; O2-C3-C5-C6 1°; C8-C9-C10-O11 178°; C9-C10-C12-Br13 -74° | 3.5

### COc1ccc(/C=C(/CCl)C2CC2)cc1

1: C1-O2-C3-C4 -179°; C5-C6-C7-C8 -147°; C7-C8-C9-Cl10 113°; C7-C8-C11-C12 116° | 0.0
2: C1-O2-C3-C4 0°; C5-C6-C7-C8 147°; C7-C8-C9-Cl10 -114°; C7-C8-C11-C12 -45° | 0.0